A relaxed molecule: computed positions (Å); atoms in no particular order

C1: at (3.340, 0.103, -1.152)
C2: at (2.171, -1.995, -1.473)
O3: at (-0.657, -0.382, 1.310)
H4: at (-1.613, -1.027, 3.612)
H5: at (-3.027, 2.211, -2.209)
H6: at (0.163, -2.062, -0.738)
C7: at (-3.633, 1.657, -1.495)
C8: at (-0.545, -1.202, 3.508)
H9: at (-3.908, 0.677, -1.884)
H10: at (-0.996, 1.151, -1.608)
H11: at (-4.528, 2.221, -1.245)
O12: at (-2.162, 2.797, 0.378)
H13: at (4.245, 0.682, -1.267)
H14: at (-0.405, -2.231, 3.182)
H15: at (0.061, 1.438, 0.647)
H16: at (-0.039, -1.040, 4.452)
C17: at (-0.170, 0.454, 0.242)
F18: at (4.383, -1.718, -2.202)
C19: at (1.048, -1.452, -0.863)
C20: at (0.025, -0.276, 2.476)
C21: at (3.295, -1.200, -1.610)
H22: at (2.229, 1.636, -0.148)
C23: at (1.057, -0.139, -0.394)
H24: at (-1.668, -0.413, -1.059)
C25: at (2.210, 0.628, -0.537)
C26: at (-1.318, 0.570, -0.742)
O27: at (0.959, 0.463, 2.629)
H28: at (2.186, -3.011, -1.839)
S29: at (-2.697, 1.461, 0.026)

Bonds of each atom but hydrogen, with their lengths:
C1: H13 1.081, C21 1.382, C25 1.390
C2: C19 1.389, C21 1.384, H28 1.080
O3: C17 1.441, C20 1.355
C7: H5 1.088, H9 1.090, H11 1.087, S29 1.797
C8: H4 1.087, H14 1.088, H16 1.083, C20 1.499
O12: S29 1.482
C17: O3 1.441, H15 1.089, C23 1.504, C26 1.516
F18: C21 1.343
C19: C2 1.389, H6 1.082, C23 1.394
C20: O3 1.355, C8 1.499, O27 1.201
C21: C1 1.382, C2 1.384, F18 1.343
C23: C17 1.504, C19 1.394, C25 1.392
C25: C1 1.390, H22 1.081, C23 1.392
C26: H10 1.091, C17 1.516, H24 1.091, S29 1.813
O27: C20 1.201
S29: C7 1.797, O12 1.482, C26 1.813

Double bonds: O12=S29, C20=O27
Aromatic bonds: C1:C21, C1:C25, C2:C19, C2:C21, C19:C23, C23:C25

SMILES: CC(=O)O[C@H](C[S@](C)=O)c1ccc(F)cc1

Atoms in the order of the SMILES: C8, C20, O27, O3, C17, C26, S29, C7, O12, C23, C19, C2, C21, F18, C1, C25